## Tautomers, calculated (isolated molecules, 298.15 K, ±0.3 kcal/mol)

tautomer A      tautomer B      ΔH (A to B) (kcal/mol)  ΔG (A to B) (kcal/mol)
CC1C2C(C=O)C12  CC1C2C(=CO)C12  17.4                    17.6